**Deprotonation enthalpies of O=C(C[SiH3])C(=O)CC1CCC1 (computed, isolated molecules, 298.15 K, machine-learned potential, ±2 kJ/mol)**

ion formed: atom | deprotonation enthalpy (kJ/mol)
O=C([CH-][SiH3])C(=O)CC1CCC1: C | 1434.6
O=C([CH-]C1CCC1)C(=O)C[SiH3]: C | 1459.3